**Calculated bonds broken and formed (isolated molecules, 298.15 K, bond dissociation enthalpies in kJ/mol, ±2 kJ/mol)**

COc1ncccc1N + C → CC + Nc1cccnc1O; broken C-O in COc1ncccc1N 259.5, C-H in C 438.0; formed C-C in CC 376.5, O-H in Nc1cccnc1O 356.4; ΔH 697.5 - 732.9 = -35.4 kJ/mol